Tautomers, calculated (gas phase, 298.15 K, from a machine-learned potential, ±0.02 eV)

tautomer A	tautomer B	ΔH (A to B) (eV)	ΔG (A to B) (eV)	B at equilibrium (%)
NC(=CF)Cc1ccc(Cl)cc1	N=C(CF)Cc1ccc(Cl)cc1	-0.204	-0.207	>99
NC(=Cc1ccc(Cl)cc1)CF	N=C(CF)Cc1ccc(Cl)cc1	-0.083	-0.083	96